Computed bond dissociation enthalpies of NC1CCCC1C(F)F (gas phase, 298.15 K, ±2 kJ/mol)

bond: radicals formed | bond dissociation enthalpy (kJ/mol)
C-N: [NH2] + FC(F)C1[CH]CCC1 | 352.7
C-C: NC1[CH]CCC1 + F[CH]F | 393.6
C-F: NC1CCCC1[CH]F + [F] | 509.6
N-H: [NH]C1CCCC1C(F)F + [H] | 421.8
C-H: N[C]1CCCC1C(F)F + [H] | 373.1
C-H: NC1[CH]CCC1C(F)F + [H] | 406.7
C-H: NC1C[CH]CC1C(F)F + [H] | 405.3
C-H: NC1CC[CH]C1C(F)F + [H] | 410.3
C-H: NC1CCC[C]1C(F)F + [H] | 406.8
C-H: NC1CCCC1[C](F)F + [H] | 424.7